Bonds broken and formed, computed (gas phase, 298.15 K, bond dissociation enthalpies in kcal/mol, machine-learned potential, ±0.5 kcal/mol):

COOC(=O)CC=O + C → CC(=O)CC=O + COO: ΔH 12.0 kcal/mol
  broken: C-O in COOC(=O)CC=O 77.7, C-H in C 104.7
  formed: C-C in CC(=O)CC=O 85.0, O-H in COO 85.4